Conformers of N#CC[C@@H]1O[C@H]1Oc1ccccc1, computed (isolated molecules, atoms numbered as in the SMILES, hydrogens last, machine-learned potential, ±0.4 kJ/mol):

{"conformer": "1", "shape": "C2-C3-C4-O5 167°; O5-C6-O7-C8 -87°; C6-O7-C8-C9 -159°", "relative_energy_kj_per_mol": 0.00}
{"conformer": "2", "shape": "C2-C3-C4-O5 -78°; O5-C6-O7-C8 -87°; C6-O7-C8-C9 -159°", "relative_energy_kj_per_mol": 1.79}
{"conformer": "3", "shape": "C2-C3-C4-O5 158°; O5-C6-O7-C8 165°; C6-O7-C8-C9 -15°", "relative_energy_kj_per_mol": 5.30}